Electron affinities of radicals (computed, gas phase, 298.15 K, machine-learned potential, ±0.5 kcal/mol)

{"radical": "COc1cnsc1[N]N", "anion": "COc1cnsc1[N-]N", "electron_affinity_kcal_per_mol": 34.4}
{"radical": "COc1cnsc1N[NH]", "anion": "COc1cnsc1N[NH-]", "electron_affinity_kcal_per_mol": 22.2}